Calculated vibrations (gas phase, harmonic):

**N#C[C@H]1CCCC[C@H]1C1CC1, C10H15N**

Vibrational wavenumbers, cm⁻¹: 79, 94, 130, 156, 173, 276, 278, 298, 363, 399, 422, 479, 543, 580, 619, 756, 796, 814, 833, 862, 875, 915, 926, 940, 966, 994, 1046, 1054, 1059, 1078, 1082, 1083, 1107, 1138, 1163, 1191, 1201, 1227, 1235, 1277, 1279, 1316, 1331, 1335, 1344, 1371, 1390, 1391, 1397, 1446, 1475, 1488, 1496, 1498, 1510, 1519, 2288, 3017, 3021, 3026, 3034, 3037, 3050, 3080, 3082, 3087, 3098, 3140, 3153, 3167, 3228, 3245
Zero-point energy: 145.6 kcal/mol
Entropy at 298.15 K (vibrations below 60 cm^-1 counted as 60): 414.0 J/(mol K)
Rotational constants (GHz): 1.363, 1.087, 0.693

**N#C[C@H]1CCCC[C@@H]1C1CC1, C10H15N**

Vibrational wavenumbers, cm⁻¹: 76, 88, 127, 141, 175, 270, 287, 304, 372, 394, 446, 473, 534, 588, 677, 770, 802, 821, 830, 845, 874, 890, 920, 940, 969, 982, 1038, 1050, 1056, 1063, 1079, 1088, 1133, 1143, 1158, 1166, 1204, 1218, 1228, 1278, 1293, 1309, 1314, 1342, 1359, 1373, 1390, 1392, 1400, 1443, 1475, 1490, 1495, 1499, 1510, 1519, 2284, 3024, 3029, 3034, 3036, 3046, 3058, 3081, 3084, 3088, 3098, 3138, 3143, 3168, 3225, 3238
Zero-point energy: 145.6 kcal/mol
Entropy at 298.15 K (vibrations below 60 cm^-1 counted as 60): 415.2 J/(mol K)
Rotational constants (GHz): 1.596, 0.866, 0.720

**N#C[C@H]1CCCC[C@H]1CN, C8H14N2**

Vibrational wavenumbers, cm⁻¹: 74, 119, 139, 163, 219, 227, 256, 333, 358, 402, 429, 480, 524, 615, 634, 773, 816, 838, 861, 894, 911, 936, 977, 1001, 1049, 1051, 1089, 1095, 1112, 1127, 1162, 1203, 1233, 1267, 1287, 1312, 1314, 1340, 1362, 1368, 1382, 1394, 1397, 1410, 1431, 1489, 1493, 1496, 1508, 1517, 1661, 2284, 2991, 3001, 3019, 3025, 3035, 3038, 3072, 3077, 3081, 3086, 3088, 3094, 3511, 3599
Zero-point energy: 135.1 kcal/mol
Entropy at 298.15 K (vibrations below 60 cm^-1 counted as 60): 405.4 J/(mol K)
Rotational constants (GHz): 1.765, 1.122, 0.897

**N#C[C@H]1CCCC[C@H]1CO, C8H13NO**

Vibrational wavenumbers, cm⁻¹: 75, 118, 139, 163, 218, 236, 255, 331, 356, 401, 427, 481, 527, 616, 634, 775, 817, 862, 898, 901, 939, 988, 1010, 1053, 1068, 1092, 1111, 1114, 1146, 1164, 1205, 1255, 1261, 1281, 1292, 1315, 1330, 1355, 1368, 1383, 1394, 1399, 1410, 1460, 1490, 1494, 1497, 1509, 1528, 2284, 3008, 3021, 3023, 3031, 3035, 3040, 3054, 3076, 3084, 3088, 3090, 3097, 3865
Zero-point energy: 127.1 kcal/mol
Entropy at 298.15 K (vibrations below 60 cm^-1 counted as 60): 404.2 J/(mol K)
Rotational constants (GHz): 1.781, 1.129, 0.903

**N#C[C@H]1CCCC[C@@H]1CO, C8H13NO**

Vibrational wavenumbers, cm⁻¹: 77, 106, 143, 150, 228, 248, 274, 324, 344, 382, 430, 485, 539, 547, 638, 788, 844, 862, 885, 913, 941, 992, 1009, 1041, 1067, 1087, 1120, 1129, 1137, 1172, 1216, 1235, 1271, 1284, 1288, 1318, 1340, 1346, 1372, 1382, 1391, 1401, 1405, 1455, 1492, 1494, 1499, 1510, 1528, 2285, 3009, 3021, 3024, 3028, 3036, 3039, 3059, 3061, 3080, 3085, 3090, 3096, 3866
Zero-point energy: 127.1 kcal/mol
Entropy at 298.15 K (vibrations below 60 cm^-1 counted as 60): 405.5 J/(mol K)
Rotational constants (GHz): 1.632, 1.225, 0.794

**N#C[C@H]1CCCC[C@H]1Cc1ccccc1, C14H17N**

Vibrational wavenumbers, cm⁻¹: 35, 50, 63, 103, 132, 160, 214, 253, 267, 322, 359, 386, 412, 420, 425, 486, 545, 593, 613, 629, 634, 714, 754, 783, 816, 824, 863, 864, 885, 898, 935, 941, 978, 990, 991, 1007, 1018, 1050, 1054, 1075, 1094, 1104, 1110, 1130, 1162, 1173, 1200, 1208, 1216, 1236, 1264, 1286, 1312, 1317, 1329, 1351, 1359, 1364, 1380, 1381, 1393, 1399, 1408, 1486, 1489, 1492, 1495, 1498, 1509, 1533, 1632, 1654, 2283, 3012, 3019, 3025, 3034, 3035, 3038, 3063, 3073, 3082, 3084, 3088, 3095, 3163, 3174, 3186, 3196, 3208
Zero-point energy: 174.9 kcal/mol
Entropy at 298.15 K (vibrations below 60 cm^-1 counted as 60): 476.7 J/(mol K)
Rotational constants (GHz): 1.199, 0.369, 0.335